# Calculated bonds broken and formed (isolated molecules, 298.15 K, bond dissociation enthalpies in kcal/mol, ±0.5 kcal/mol)

CC(=O)COCC=O + S → O=CS + COCC(C)=O; broken C-C in CC(=O)COCC=O 78.3, S-H in S 90.9; formed C-S in O=CS 73.9, C-H in COCC(C)=O 96.8; ΔH 169.2 - 170.7 = -1.5 kcal/mol

CC(=O)NC(C(=O)O)C1CCC1 + F → O=C(O)F + CC(=O)NCC1CCC1; broken C-C in CC(=O)NC(C(=O)O)C1CCC1 86.1, F-H in F 136.3; formed C-F in O=C(O)F 121.6, C-H in CC(=O)NCC1CCC1 92.5; ΔH 222.4 - 214.1 = 8.3 kcal/mol

NC(CC(F)F)N=O + C → CC(CC(F)F)N=O + N; broken C-N in NC(CC(F)F)N=O 60.9, C-H in C 104.7; formed C-C in CC(CC(F)F)N=O 60.4, N-H in N 107.2; ΔH 165.6 - 167.6 = -2.0 kcal/mol

CCc1csc(S(C)(=O)=O)n1 + ClCl → CCCl + CS(=O)(=O)c1nc(Cl)cs1; broken C-C in CCc1csc(S(C)(=O)=O)n1 107.1, Cl-Cl in ClCl 57.8; formed C-Cl in CCCl 84.7, C-Cl in CS(=O)(=O)c1nc(Cl)cs1 95.8; ΔH 164.9 - 180.5 = -15.6 kcal/mol